Computed conformers (isolated molecules, atoms numbered as in the SMILES, hydrogens last, machine-learned potential, ±0.4 kJ/mol)

C=CC/C=N\CC=O

conformer: shape | relative energy (kJ/mol)
- 1: C1-C2-C3-C4 -113°; C2-C3-C4-N5 -122°; C4-N5-C6-C7 73°; N5-C6-C7-O8 -17° | 0.0
- 2: C1-C2-C3-C4 7°; C2-C3-C4-N5 -89°; C4-N5-C6-C7 165°; N5-C6-C7-O8 -162° | 1.0
- 3: C1-C2-C3-C4 -7°; C2-C3-C4-N5 88°; C4-N5-C6-C7 -180°; N5-C6-C7-O8 -167° | 1.7
- 4: C1-C2-C3-C4 12°; C2-C3-C4-N5 -97°; C4-N5-C6-C7 -79°; N5-C6-C7-O8 18° | 2.1
- 5: C1-C2-C3-C4 -113°; C2-C3-C4-N5 -106°; C4-N5-C6-C7 167°; N5-C6-C7-O8 -161° | 2.8

COc1ccc(CO[P@](C)(=O)OC)cc1

- 1: C1-O2-C3-C4 180°; C5-C6-C7-O8 -106°; C6-C7-O8-P9 74°; C7-O8-P9-C10 146°; O8-P9-O12-C13 92° | 0.0
- 2: C1-O2-C3-C4 1°; C5-C6-C7-O8 -78°; C6-C7-O8-P9 -70°; C7-O8-P9-C10 98°; O8-P9-O12-C13 75° | 0.9
- 3: C1-O2-C3-C4 -180°; C5-C6-C7-O8 -100°; C6-C7-O8-P9 -107°; C7-O8-P9-C10 168°; O8-P9-O12-C13 162° | 7.7
- 4: C1-O2-C3-C4 179°; C5-C6-C7-O8 -76°; C6-C7-O8-P9 -71°; C7-O8-P9-C10 100°; O8-P9-O12-C13 165° | 8.8
- 5: C1-O2-C3-C4 -1°; C5-C6-C7-O8 102°; C6-C7-O8-P9 -174°; C7-O8-P9-C10 176°; O8-P9-O12-C13 158° | 10.7